Conformers, computed (isolated molecules, atoms numbered as in the SMILES, hydrogens last, from a machine-learned potential, ±0.4 kJ/mol):

**FC(F)/C=C\P**

| conformer | shape | relative energy (kJ/mol) |
| --- | --- | --- |
| 1 | F1-C2-C4-C5 115°; C4-C5-P6-H10 -43° | 0.0 |
| 2 | F1-C2-C4-C5 -104°; C4-C5-P6-H10 169° | 0.4 |
| 3 | F1-C2-C4-C5 122°; C4-C5-P6-H10 46° | 7.2 |

**O=C[C@H](/C=C/B(O)O)OC(F)(F)F**

| conformer | shape | relative energy (kJ/mol) |
| --- | --- | --- |
| 1 | O1-C2-C3-C4 -80°; C2-C3-C4-C5 -119°; C4-C5-B6-O7 0°; C5-B6-O7-H18 -180°; C5-B6-O8-H19 0° | 0.0 |
| 2 | O1-C2-C3-C4 -80°; C2-C3-C4-C5 -119°; C4-C5-B6-O7 -180°; C5-B6-O7-H18 180°; C5-B6-O8-H19 -180° | 9.9 |
| 3 | O1-C2-C3-C4 -80°; C2-C3-C4-C5 101°; C4-C5-B6-O7 0°; C5-B6-O7-H18 -180°; C5-B6-O8-H19 180° | 16.7 |
| 4 | O1-C2-C3-C4 -77°; C2-C3-C4-C5 104°; C4-C5-B6-O7 1°; C5-B6-O7-H18 -179°; C5-B6-O8-H19 -180° | 16.8 |

**O=C[C@H](/C=C\B(O)O)OC(F)(F)F**

| conformer | shape | relative energy (kJ/mol) |
| --- | --- | --- |
| 1 | O1-C2-C3-C4 -46°; C2-C3-C4-C5 75°; C4-C5-B6-O7 29°; C5-B6-O7-H18 -179°; C5-B6-O8-H19 5° | 0.0 |
| 2 | O1-C2-C3-C4 121°; C2-C3-C4-C5 84°; C4-C5-B6-O7 171°; C5-B6-O7-H18 -1°; C5-B6-O8-H19 179° | 0.8 |
| 3 | O1-C2-C3-C4 -91°; C2-C3-C4-C5 -94°; C4-C5-B6-O7 -112°; C5-B6-O7-H18 7°; C5-B6-O8-H19 178° | 6.8 |

**N[C@H]1CC(=O)N(Br)C1**

| conformer | shape | relative energy (kJ/mol) |
| --- | --- | --- |
| 1 | H9-N1-C2-C3 176° | 0.0 |
| 2 | H9-N1-C2-C3 -176° | 0.0 |
| 3 | H9-N1-C2-C3 71° | 0.1 |
| 4 | H9-N1-C2-C3 -55° | 0.2 |

**C=C([C@H](O)c1ccc(COC(=O)OC)cc1)C(C)(C)C**

| conformer | shape | relative energy (kJ/mol) |
| --- | --- | --- |
| 1 | C1-C2-C3-O4 86°; C2-C3-O4-H24 -40°; C2-C3-C5-C6 121°; C7-C8-C9-O10 -87°; C8-C9-O10-C11 -86° | 0.0 |
| 2 | C1-C2-C3-O4 25°; C2-C3-O4-H24 49°; C2-C3-C5-C6 -136°; C7-C8-C9-O10 -100°; C8-C9-O10-C11 83° | 2.4 |
| 3 | C1-C2-C3-O4 128°; C2-C3-O4-H24 -179°; C2-C3-C5-C6 -99°; C7-C8-C9-O10 95°; C8-C9-O10-C11 -85° | 3.1 |
| 4 | C1-C2-C3-O4 -130°; C2-C3-O4-H24 61°; C2-C3-C5-C6 135°; C7-C8-C9-O10 -102°; C8-C9-O10-C11 82° | 3.8 |
| 5 | C1-C2-C3-O4 85°; C2-C3-O4-H24 -40°; C2-C3-C5-C6 124°; C7-C8-C9-O10 70°; C8-C9-O10-C11 -176° | 4.2 |

**COc1cccc(F)c1CO**

| conformer | shape | relative energy (kJ/mol) |
| --- | --- | --- |
| 1 | C1-O2-C3-C4 -3°; C7-C9-C10-O11 -118°; C9-C10-O11-H20 -61° | 0.0 |
| 2 | C1-O2-C3-C4 -2°; C7-C9-C10-O11 66°; C9-C10-O11-H20 -65° | 5.0 |
| 3 | C1-O2-C3-C4 2°; C7-C9-C10-O11 -93°; C9-C10-O11-H20 -178° | 11.0 |